Calculated geometry and vibrations of C[Si](C)(C)[C@H]1C[C@H]2CCCC[C@]2(CC2CCCCCC2)C1, C20H38Si (gas phase, Å, at the energy minimum)

Frequencies (harmonic, cm-1): 33, 38, 44, 73, 83, 100, 128, 131, 148, 164, 169, 176, 179, 189, 195, 209, 214, 228, 249, 262, 290, 306, 313, 324, 328, 362, 377, 404, 448, 456, 472, 478, 506, 519, 541, 556, 606, 632, 673, 694, 698, 704, 741, 754, 762, 767, 799, 815, 833, 849, 853, 855, 859, 861, 865, 874, 890, 900, 938, 945, 949, 956, 975, 992, 996, 1010, 1029, 1036, 1043, 1068, 1078, 1083, 1090, 1101, 1111, 1122, 1131, 1139, 1156, 1161, 1178, 1207, 1224, 1226, 1237, 1246, 1257, 1258, 1271, 1282, 1285, 1288, 1292, 1297, 1299, 1312, 1315, 1318, 1326, 1348, 1350, 1360, 1364, 1370, 1375, 1377, 1382, 1385, 1386, 1395, 1400, 1401, 1413, 1416, 1458, 1459, 1460, 1470, 1470, 1477, 1484, 1487, 1490, 1492, 1492, 1495, 1498, 1502, 1505, 1508, 1510, 1511, 1514, 2958, 3001, 3010, 3011, 3012, 3014, 3015, 3020, 3021, 3023, 3024, 3024, 3025, 3025, 3027, 3029, 3030, 3039, 3041, 3057, 3060, 3062, 3065, 3066, 3068, 3070, 3071, 3073, 3076, 3082, 3086, 3102, 3105, 3106, 3107, 3108, 3109, 3111
Zero-point energy: 14.825 eV
Entropy at 298.15 K (vibrations below 60 cm^-1 counted as 60): 659.8 J/(mol K)
Rotational constants (GHz): 0.291, 0.240, 0.158

59
C[Si](C)(C)[C@H]1C[C@H]2CCCC[C@]2(CC2CCCCCC2)C1 C20H38Si
H 0.81 0.77 -1.70
H 2.45 -4.17 -1.18
C -3.89 -0.57 1.86
H -4.73 0.20 0.03
C -0.20 -1.90 1.97
H 2.24 2.25 -2.71
H 4.09 -3.30 1.86
H -3.17 -1.61 -0.62
H -1.16 1.07 1.36
H 0.32 0.46 0.69
H 2.74 -2.81 2.88
H -0.82 3.84 -0.66
H 0.20 -1.21 -1.21
H 2.64 4.25 -1.43
H -1.90 1.82 -0.88
H -0.19 -2.66 2.76
H 2.53 -0.01 -0.33
C -0.44 -1.72 -0.49
H 2.57 -0.05 1.43
C -2.78 -0.61 -0.42
C -3.75 0.13 0.51
C 1.18 3.26 -0.20
H 0.11 1.93 -3.96
C -2.53 -0.80 2.54
C -0.74 0.62 0.46
C -0.15 1.24 -1.94
C -0.33 3.03 -0.12
H -0.75 0.46 -2.41
Si 2.25 -2.34 0.49
C 1.61 3.91 -1.51
H -3.40 1.15 0.66
H -4.54 0.01 2.51
C -1.61 -1.51 1.56
H 2.65 -4.31 1.96
C -0.84 1.68 -0.65
H 2.35 -2.60 -1.97
H -2.10 0.15 2.87
H 0.34 -1.03 2.35
H -4.37 -1.54 1.71
H -0.68 3.10 -2.94
C 2.88 -0.58 0.53
H 1.72 3.64 -3.63
C 0.13 2.36 -2.96
C 2.78 -3.13 -1.12
H -2.72 -0.10 -1.39
H -0.66 3.12 0.92
H 1.73 2.33 -0.04
H -2.66 -1.41 3.44
H 3.97 -0.57 0.50
H 1.00 4.81 -1.65
C -1.40 -0.76 0.23
H -2.12 -2.44 1.28
H 1.48 3.92 0.62
C 1.48 3.03 -2.75
H 0.15 -3.50 0.60
C 3.01 -3.28 1.93
H 3.86 -3.11 -1.23
H -1.01 -2.47 -1.05
C 0.39 -2.43 0.64